Bond lengths and angles (computed, isolated molecules, atoms numbered as in the SMILES, hydrogens last)

**SC[C@@H](Cl)c1ccco1**

bond	length (Å)
S1-C2	1.810
C2-C3	1.520
C3-Cl4	1.811
C3-C5	1.477
C5:C6	1.356
C6:C7	1.431
C7:C8	1.355
C8:O9	1.360
O9:C5	1.362

angle	value (degrees)
S1-C2-C3	112.2
C2-C3-Cl4	107.7
C2-C3-C5	113.4
Cl4-C3-C5	110.2
C3-C5-C6	132.7
C3-C5-O9	116.9
C6-C5-O9	110.4
C5-C6-C7	106.2
C6-C7-C8	106.0
C7-C8-O9	110.7
C8-O9-C5	106.7

**CN(C)[C@@H]1C[C@@H](C(F)F)[C@@H](CCc2ccc[nH]2)N1**

bond	length (Å)
C1-N2	1.456
N2-C3	1.456
N2-C4	1.460
C4-C5	1.551
C5-C6	1.533
C6-C7	1.508
C7-F8	1.360
C7-F9	1.369
C6-C10	1.541
C10-C11	1.523
C11-C12	1.537
C12-C13	1.493
C13:C14	1.377
C14:C15	1.422
C15:C16	1.373
C16:N17	1.369
C10-N18	1.470
N18-C4	1.466
N17:C13	1.369

angle	value (degrees)
C1-N2-C3	108.4
C1-N2-C4	109.5
C3-N2-C4	111.7
N2-C4-C5	110.4
N2-C4-N18	110.6
C5-C4-N18	106.7
C4-C5-C6	105.4
C5-C6-C7	112.2
C5-C6-C10	102.6
C7-C6-C10	113.6
C6-C7-F8	109.9
C6-C7-F9	111.1
F8-C7-F9	106.3
C6-C10-C11	116.1